# Bonds broken and formed, calculated (gas phase, 298.15 K, bond dissociation enthalpies in kcal/mol, from a machine-learned potential, ±0.5 kcal/mol)

N#CCN=CCC=O + O → N#CCN=C(O)CC=O + [H][H]: ΔH 4.0 kcal/mol
  broken: C-H in N#CCN=CCC=O 98.4, O-H in O 118.6
  formed: C-O in N#CCN=C(O)CC=O 108.9, H-H in [H][H] 104.1

COC(=O)c1ccnn1C(=O)C1(Br)CCN1C(C)C(=O)O + ClCl → COC(=O)c1ccnn1C(=O)C1(Br)CCN1C(C)(Cl)C(=O)O + Cl: ΔH -26.5 kcal/mol
  broken: C-H in COC(=O)c1ccnn1C(=O)C1(Br)CCN1C(C)C(=O)O 84.1, Cl-Cl in ClCl 57.8
  formed: C-Cl in COC(=O)c1ccnn1C(=O)C1(Br)CCN1C(C)(Cl)C(=O)O 65.4, H-Cl in Cl 103.0

O=C1OC([N+](=O)[O-])CC1S + N → N[N+](=O)[O-] + O=C1OCCC1S: ΔH 16.1 kcal/mol
  broken: N-C in O=C1OC([N+](=O)[O-])CC1S 58.3, N-H in N 107.2
  formed: N-N in N[N+](=O)[O-] 51.5, C-H in O=C1OCCC1S 97.9